Calculated effects of one substituent (gas phase, 298.15 K, machine-learned potential, ±0.5 kcal/mol):

Bond dissociation enthalpy

| substituent | molecule | product | bond dissociation enthalpy (kcal/mol) |
| --- | --- | --- | --- |
| tert-butyl | CC(=O)CNS(=O)(=O)c1cccc(C(C)(C)C)c1 | CC(=O)CNS(=O)(=O)c1cc[c]c(C(C)(C)C)c1 + [H] | 111.7 |
| acetyl | CC(=O)CNS(=O)(=O)c1cccc(C(C)=O)c1 | CC(=O)CNS(=O)(=O)c1cc[c]c(C(C)=O)c1 + [H] | 112.4 |
| trifluoromethyl | CC(=O)CNS(=O)(=O)c1cccc(C(F)(F)F)c1 | CC(=O)CNS(=O)(=O)c1cc[c]c(C(F)(F)F)c1 + [H] | 114.7 |
| cyano | CC(=O)CNS(=O)(=O)c1cccc(C#N)c1 | CC(=O)CNS(=O)(=O)c1cc[c]c(C#N)c1 + [H] | 114.9 |
| fluoro | CC(=O)CNS(=O)(=O)c1cccc(F)c1 | CC(=O)CNS(=O)(=O)c1cc[c]c(F)c1 + [H] | 115.6 |

| substituent | molecule | product | bond dissociation enthalpy (kcal/mol) |
| --- | --- | --- | --- |
| 4-methoxyphenyl | COc1ccc(-c2ccc(CC#N)o2)cc1 | COc1ccc(-c2[c]cc(CC#N)o2)cc1 + [H] | 119.8 |
| H | N#CCc1ccco1 (2-cyanomethylfuran) | N#CCc1c[c]co1 + [H] | 120.2 |
| formyl | N#CCc1ccc(C=O)o1 | N#CCc1c[c]c(C=O)o1 + [H] | 120.5 |
| difluoromethyl | N#CCc1ccc(C(F)F)o1 | N#CCc1c[c]c(C(F)F)o1 + [H] | 121.3 |
| bromo | N#CCc1ccc(Br)o1 | N#CCc1c[c]c(Br)o1 + [H] | 121.4 |

Deprotonation enthalpy

| substituent | molecule | product | deprotonation enthalpy (kcal/mol) |
| --- | --- | --- | --- |
| nitro | CC(=O)CC(=O)OC[N+](=O)[O-] | CC(=O)[CH-]C(=O)OC[N+](=O)[O-] | 329.6 |
| carbamoyl | CC(=O)CC(=O)OCC(N)=O | CC(=O)[CH-]C(=O)OCC(N)=O | 332.6 |
| chloro | CC(=O)CC(=O)OCCl | CC(=O)[CH-]C(=O)OCCl | 333.4 |
| phenoxy | CC(=O)CC(=O)OCOc1ccccc1 | CC(=O)[CH-]C(=O)OCOc1ccccc1 | 335.4 |
| methoxycarbonyl | COC(=O)COC(=O)CC(C)=O | COC(=O)COC(=O)[CH-]C(C)=O | 338.9 |